## Bond strengths, computed (gas phase, 298.15 K, from a machine-learned potential, ±0.4 kcal/mol)

### CCOCN

bond: radicals formed, bond dissociation enthalpy (kcal/mol)
- C-H: [CH2]COCN + [H], 102.5
- N-H: CCOC[NH] + [H], 102.2
- C-H: CCO[CH]N + [H], 95.8
- C-H: C[CH]OCN + [H], 94.6
- C-N: [CH2]OCC + [NH2], 87.7
- C-C: [CH3] + [CH2]OCN, 86.8
- C-O: [CH2]C + NC[O], 85.2
- C-O: CC[O] + [CH2]N, 83.8

### C=CCC=CC[N+](=O)[O-]

- C-H: [CH]=CCC=CC[N+](=O)[O-] + [H], 111.3
- C-H: C=CCC=[C]C[N+](=O)[O-] + [H], 111.2
- C-H: C=CC[C]=CC[N+](=O)[O-] + [H], 108.7
- C-H: C=[C]CC=CC[N+](=O)[O-] + [H], 108.3
- C-C: [CH]=CCC=C + [CH2][N+](=O)[O-], 101.3
- C-C: [CH2]C=C + [CH]=CC[N+](=O)[O-], 87.4
- C-C: [CH]=C + [CH2]C=CC[N+](=O)[O-], 85.9
- C-H: C=CCC=C[CH][N+](=O)[O-] + [H], 83.4
- C-H: C=C[CH]C=CC[N+](=O)[O-] + [H], 75.5
- C-N: [CH2]C=CCC=C + O=[N+][O-], 46.4

### O=CC(F)(F)F

- C-F: O=C[C](F)F + [F], 115.1
- C-H: O=[C]C(F)(F)F + [H], 92.4
- C-C: [CH]=O + F[C](F)F, 82.8

### COC1CCCSC1

- C-H: COC1[CH]CCSC1 + [H], 100.1
- C-H: COC1C[CH]CSC1 + [H], 98.0
- C-H: [CH2]OC1CCCSC1 + [H], 95.3
- C-H: COC1CC[CH]SC1 + [H], 95.0
- C-H: CO[C]1CCCSC1 + [H], 94.1
- C-H: COC1[CH]SCCC1 + [H], 93.8
- C-O: C[O] + [CH]1CCCSC1, 85.8
- C-O: [CH3] + [O]C1CCCSC1, 83.4

### COCCN(C=O)CO

- O-H: COCCN(C=O)C[O] + [H], 108.9
- C-N: COCC[N]C=O + [CH2]O, 98.8
- C-N: [CH2]COC + O=C[N]CO, 98.3
- C-H: [CH2]OCCN(C=O)CO + [H], 97.7
- C-N: COCC[N]CO + [CH]=O, 97.4
- C-H: CO[CH]CN(C=O)CO + [H], 96.7
- C-H: COCCN([C]=O)CO + [H], 95.3
- C-H: COC[CH]N(C=O)CO + [H], 94.9
- C-O: [CH2]N(C=O)CCOC + [OH], 94.8
- C-H: COCCN([CH]O)C=O + [H], 94.8
- C-O: C[O] + [CH2]CN(C=O)CO, 89.6
- C-O: [CH3] + [O]CCN(C=O)CO, 85.0
- C-C: [CH2]OC + [CH2]N(C=O)CO, 84.0

### C=C(Cl)C1CO1

- C-H: [CH]=C(Cl)C1CO1 + [H], 113.9
- C-C: C=[C]Cl + [CH]1CO1, 106.0
- C-H: C=C(Cl)C1[CH]O1 + [H], 104.7
- C-H: C=C(Cl)[C]1CO1 + [H], 96.5
- C-Cl: C=[C]C1CO1 + [Cl], 94.1

### CC(=S)[N+](=O)[O-]

- C-C: [CH3] + O=[N+]([O-])[C]=S, 89.8
- C-H: [CH2]C(=S)[N+](=O)[O-] + [H], 83.2
- C-N: C[C]=S + O=[N+][O-], 48.5

### ClCC=CCCl

- C-H: ClC[C]=CCCl + [H], 109.8
- C-C: [CH2]Cl + [CH]=CCCl, 99.8
- C-H: Cl[CH]C=CCCl + [H], 83.8
- C-Cl: [Cl] + [CH2]C=CCCl, 68.9